## Geometry, calculated (isolated molecules, Å, at the energy minimum)

39
C11H17ClN4O4S2
C 0.0659 0.6966 -0.1930
H 5.5481 3.1719 -0.4594
S -2.8852 -2.8986 0.3400
H 0.1760 -1.4827 -0.1843
N -1.5919 -3.6608 -0.3258
C 5.0960 2.3890 -1.0514
O -3.4745 -3.7921 1.2967
C 3.4062 0.9757 -1.3761
H -0.6550 -0.8779 -1.6359
H -0.5761 4.2052 -1.3144
Cl 2.1070 -0.2207 1.4200
H -4.1659 -0.8566 1.7181
H -1.4410 1.6295 1.2055
H -0.4113 0.3680 1.9221
N 5.7768 1.9996 -2.1101
C 4.0824 0.5151 -2.5223
S -0.4179 1.8699 -1.4853
C 1.5542 0.8211 0.0668
H -1.4403 -4.5671 0.0938
H -3.6863 -2.7252 3.0351
H -1.6771 -3.7032 -1.3313
O -3.3966 -1.8677 3.3650
H 3.6682 -0.2641 -3.1450
O 2.2227 0.4070 -1.1006
C -2.1693 -1.5475 1.2597
C -1.6915 -0.4467 0.3347
N 5.2411 1.0261 -2.8715
H -2.8750 -0.0742 2.6300
O -3.6606 -2.3581 -0.7312
H 1.8538 1.8256 0.3450
C -0.9058 0.7035 1.0113
N 3.9054 1.9221 -0.6270
C -3.2236 -1.0327 2.2480
H -2.5298 -0.0605 -0.2425
H 0.8778 3.6591 -0.4739
H -0.7241 3.4832 0.2915
C -0.4701 -0.7002 -0.5788
C -0.1748 3.4464 -0.6469
H -1.3381 -1.9778 1.8236
SMILES: CS[C@]1([C@@H](Cl)Oc2cnncn2)C[C@@H]([C@@H](CO)S(N)(=O)=O)C1